Conformers, calculated (gas phase, atoms numbered as in the SMILES, hydrogens last, ±0.4 kJ/mol)

COC(=O)[C@H]1CCCC[C@H]1S(C)(=O)=O:

conformer,shape,ΔE (kJ/mol)
1,C1-O2-C3-O4 -1°; O2-C3-C5-C6 78°; C9-C10-S11-C12 34°; C3 on C5 axial; S11 on C10 equatorial,0.00
2,C1-O2-C3-O4 3°; O2-C3-C5-C6 20°; C9-C10-S11-C12 -123°; C3 on C5 equatorial; S11 on C10 axial,2.19
3,C1-O2-C3-O4 8°; O2-C3-C5-C6 -60°; C9-C10-S11-C12 178°; C3 on C5 axial; S11 on C10 equatorial,5.19
4,C1-O2-C3-O4 -9°; O2-C3-C5-C6 160°; C9-C10-S11-C12 85°; C3 on C5 equatorial; S11 on C10 axial,10.03

COC(=O)[C@H]1CCCC[C@@H]1S(C)(=O)=O:

conformer,shape,ΔE (kJ/mol)
1,C1-O2-C3-O4 -3°; O2-C3-C5-C6 85°; C9-C10-S11-C12 127°; C3 on C5 equatorial; S11 on C10 equatorial,0.00
2,C1-O2-C3-O4 -5°; O2-C3-C5-C6 104°; C9-C10-S11-C12 77°; C3 on C5 equatorial; S11 on C10 equatorial,3.20
3,C1-O2-C3-O4 -8°; O2-C3-C5-C6 129°; C9-C10-S11-C12 -72°; C3 on C5 equatorial; S11 on C10 equatorial,3.76
4,C1-O2-C3-O4 0°; O2-C3-C5-C6 -75°; C9-C10-S11-C12 174°; C3 on C5 equatorial; S11 on C10 equatorial,7.41
5,C1-O2-C3-O4 8°; O2-C3-C5-C6 -77°; C9-C10-S11-C12 68°; C3 on C5 equatorial; S11 on C10 equatorial,8.37

COC(=O)[C@H]1CCCC[C@H]1SC:

conformer,shape,ΔE (kJ/mol)
1,C1-O2-C3-O4 -4°; O2-C3-C5-C6 125°; C9-C10-S11-C12 -174°; C3 on C5 axial; S11 on C10 equatorial,0.00
2,C1-O2-C3-O4 -3°; O2-C3-C5-C6 -179°; C9-C10-S11-C12 -79°; C3 on C5 equatorial; S11 on C10 axial,0.39
3,C1-O2-C3-O4 3°; O2-C3-C5-C6 -4°; C9-C10-S11-C12 -86°; C3 on C5 equatorial; S11 on C10 axial,2.23
4,C1-O2-C3-O4 4°; O2-C3-C5-C6 -65°; C9-C10-S11-C12 -177°; C3 on C5 axial; S11 on C10 equatorial,4.23
5,C1-O2-C3-O4 0°; O2-C3-C5-C6 92°; C9-C10-S11-C12 32°; C3 on C5 axial; S11 on C10 equatorial,5.77

COC(=O)[C@H]1CCCC[C@@H]1SC:

conformer,shape,ΔE (kJ/mol)
1,C1-O2-C3-O4 -3°; O2-C3-C5-C6 122°; C9-C10-S11-C12 -70°; C3 on C5 equatorial; S11 on C10 equatorial,0.00
2,C1-O2-C3-O4 4°; O2-C3-C5-C6 -64°; C9-C10-S11-C12 -73°; C3 on C5 equatorial; S11 on C10 equatorial,0.69
3,C1-O2-C3-O4 -2°; O2-C3-C5-C6 110°; C9-C10-S11-C12 81°; C3 on C5 equatorial; S11 on C10 equatorial,1.29
4,C1-O2-C3-O4 3°; O2-C3-C5-C6 -75°; C9-C10-S11-C12 77°; C3 on C5 equatorial; S11 on C10 equatorial,4.40

COC(=O)[C@H]1CCCC[C@H]1[N+](=O)[O-]:

conformer,shape,ΔE (kJ/mol)
1,C1-O2-C3-O4 -3°; O2-C3-C5-C6 -163°; C9-C10-N11-O12 -56°; C3 on C5 equatorial; N11 on C10 axial,0.00
2,C1-O2-C3-O4 3°; O2-C3-C5-C6 16°; C9-C10-N11-O12 -52°; C3 on C5 equatorial; N11 on C10 axial,0.37
3,C1-O2-C3-O4 1°; O2-C3-C5-C6 -146°; C9-C10-N11-O12 -8°; C3 on C5 axial; N11 on C10 equatorial,4.45
4,C1-O2-C3-O4 3°; O2-C3-C5-C6 14°; C9-C10-N11-O12 -82°,25.20

COC(=O)[C@H]1CCCC[C@H]1c1ccccc1:

conformer,shape,ΔE (kJ/mol)
1,C1-O2-C3-O4 -3°; O2-C3-C5-C6 124°; C9-C10-C11-C12 -144°; C3 on C5 axial; C11 on C10 equatorial,0.00
2,C1-O2-C3-O4 -1°; O2-C3-C5-C6 113°; C9-C10-C11-C12 38°; C3 on C5 axial; C11 on C10 equatorial,0.23
3,C1-O2-C3-O4 -2°; O2-C3-C5-C6 -179°; C9-C10-C11-C12 115°; C3 on C5 equatorial; C11 on C10 axial,7.46
4,C1-O2-C3-O4 2°; O2-C3-C5-C6 -75°; C9-C10-C11-C12 -153°; C3 on C5 axial; C11 on C10 equatorial,8.03
5,C1-O2-C3-O4 4°; O2-C3-C5-C6 -20°; C9-C10-C11-C12 -134°; C3 on C5 equatorial; C11 on C10 axial,11.20